**Reaction energies (calculated, isolated molecules, 298.15 K, ±0.03 eV)**

reaction: type | ΔH (eV)
CC(C)(C)c1ncc(S)cn1 + ClCl -> CC(C)(C)c1ncc(S)c(Cl)n1 + Cl: chlorination of the aromatic ring | -1.371
CC(C)(C)c1ncc(S)cn1 + C -> CC + CC(C)c1ncc(S)cn1: exchange of groups with methane | 0.183
CC(C)(C)c1ncc(S)cn1 + O[N+](=O)[O-] -> CC(C)(C)c1ncc(S)c([N+](=O)[O-])n1 + O: nitration of the aromatic ring with nitric acid | -1.143
CC(C)c1cnc(Br)nc1 + ClCl -> CC(C)c1cnc(Br)nc1Cl + Cl: chlorination of the aromatic ring | -1.316
CC(C)c1cnc(Br)nc1 + C -> CCC + Cc1cnc(Br)nc1: exchange of groups with methane | 0.167
CC(C)c1cnc(Br)nc1 + ClCl -> CC(CCl)c1cnc(Br)nc1 + Cl: chlorination of a saturated carbon | -1.206
CC(C)c1cnc(Br)nc1 + Cl -> CC(C)c1cnc(Cl)nc1 + Br: exchange of bromine for chlorine | 0.008
CC(C)c1cnc(Br)nc1 + ClCl -> CC(C)(Cl)c1cnc(Br)nc1 + Cl: chlorination of a saturated carbon | -1.305
CC(C)c1cnc(Br)nc1 + O[N+](=O)[O-] -> CC(C)c1cnc(Br)nc1[N+](=O)[O-] + O: nitration of the aromatic ring with nitric acid | -1.059
CC(C)c1cnc(C#N)nc1 + O[N+](=O)[O-] -> CC(C)c1cnc(C#N)nc1[N+](=O)[O-] + O: nitration of the aromatic ring with nitric acid | -1.011
CC(C)c1cnc(C#N)nc1 + ClCl -> CC(C)c1cnc(C#N)nc1Cl + Cl: chlorination of the aromatic ring | -1.294
CC(C)c1cnc(C#N)nc1 + O -> CC(C)c1cnc(C(N)=O)nc1: addition of water to the C≡N bond | -0.937
CC(C)c1cnc(C#N)nc1 + ClCl -> CC(C)(Cl)c1cnc(C#N)nc1 + Cl: chlorination of a saturated carbon | -1.286
CC(C)c1cnc(C#N)nc1 + C -> CCC + Cc1cnc(C#N)nc1: exchange of groups with methane | 0.167
CC(C)c1cnc(C#N)nc1 + ClCl -> CC(CCl)c1cnc(C#N)nc1 + Cl: chlorination of a saturated carbon | -1.197
CC(C)c1cnc(C(=O)O)nc1 + ClCl -> CC(C)(Cl)c1cnc(C(=O)O)nc1 + Cl: chlorination of a saturated carbon | -1.289
CC(C)c1cnc(C(=O)O)nc1 -> CC(C)c1cncnc1 + O=C=O: loss of carbon dioxide | -0.337
CC(C)c1cnc(C(=O)O)nc1 + ClCl -> CC(C)c1cnc(C(=O)O)nc1Cl + Cl: chlorination of the aromatic ring | -1.310
CC(C)c1cnc(C(=O)O)nc1 + CO -> COC(=O)c1ncc(C(C)C)cn1 + O: esterification with methanol | -0.111
CC(C)c1cnc(C(=O)O)nc1 + O[N+](=O)[O-] -> CC(C)c1cnc(C(=O)O)nc1[N+](=O)[O-] + O: nitration of the aromatic ring with nitric acid | -1.029
CC(C)c1cnc(C(=O)O)nc1 + C -> CC + CCc1cnc(C(=O)O)nc1: exchange of groups with methane | 0.166
CC(C)c1cnc(C(=O)O)nc1 + CN -> CNC(=O)c1ncc(C(C)C)cn1 + O: condensation of the acid with methylamine | -0.408
CC(C)c1cnc(C(=O)O)nc1 + ClCl -> CC(CCl)c1cnc(C(=O)O)nc1 + Cl: chlorination of a saturated carbon | -1.199
CC(C)c1cnc(C=O)nc1 + ClCl -> CC(C)c1cnc(C=O)nc1Cl + Cl: chlorination of the aromatic ring | -1.326
CC(C)c1cnc(C=O)nc1 + CN -> CN=Cc1ncc(C(C)C)cn1 + O: imine formation with methylamine | -0.277
CC(C)c1cnc(C=O)nc1 + OO -> CC(C)c1cnc(C(=O)O)nc1 + O: oxidation of the C(=O)-H group with hydrogen peroxide | -3.772
CC(C)c1cnc(C=O)nc1 + C#N -> CC(C)c1cnc(C(O)C#N)nc1: addition of hydrogen cyanide to the carbonyl group | -0.702
CC(C)c1cnc(C=O)nc1 + ClCl -> CC(CCl)c1cnc(C=O)nc1 + Cl: chlorination of a saturated carbon | -1.206
CC(C)c1cnc(C=O)nc1 + CO -> COC(O)c1ncc(C(C)C)cn1: addition of methanol to the carbonyl group | -0.625
CC(C)c1cnc(C=O)nc1 + O -> CC(C)c1cnc(C(O)O)nc1: hydration of the carbonyl group | -0.405
CC(C)c1cnc(C=O)nc1 + O[N+](=O)[O-] -> CC(C)c1cnc(C=O)nc1[N+](=O)[O-] + O: nitration of the aromatic ring with nitric acid | -1.068
CC(C)c1cnc(CN)nc1 + ClCl -> CC(C)c1cnc(CN)nc1Cl + Cl: chlorination of the aromatic ring | -1.359
CC(C)c1cnc(CN)nc1 + ClCl -> CC(CCl)c1cnc(CN)nc1 + Cl: chlorination of a saturated carbon | -1.218
CC(C)c1cnc(CN)nc1 + O[N+](=O)[O-] -> CC(C)c1cnc(CN)nc1[N+](=O)[O-] + O: nitration of the aromatic ring with nitric acid | -1.142
CC(C)c1cnc(CN)nc1 + C -> CCC + Cc1cnc(CN)nc1: exchange of groups with methane | 0.164
CC(C)c1cnc(CN)nc1 + ClCl -> CC(C)c1cnc(C(N)Cl)nc1 + Cl: chlorination of a saturated carbon | -1.488
CC(C)c1cnc(Cc2ccccc2)nc1 + ClCl -> CC(CCl)c1cnc(Cc2ccccc2)nc1 + Cl: chlorination of a saturated carbon | -1.220
CC(C)c1cnc(Cc2ccccc2)nc1 + O[N+](=O)[O-] -> CC(C)c1cnc(Cc2ccccc2[N+](=O)[O-])nc1 + O: nitration of the aromatic ring with nitric acid | -1.258
CC(C)c1cnc(Cc2ccccc2)nc1 + ClCl -> CC(C)c1cnc(Cc2ccccc2Cl)nc1 + Cl: chlorination of the aromatic ring | -1.276
CC(C)c1cnc(Cc2ccccc2)nc1 + C -> CCC + Cc1cnc(Cc2ccccc2)nc1: exchange of groups with methane | 0.165
CC(C)c1cnc(Cc2ccccc2)nc1 + C -> Cc1ccccc1 + Cc1ncc(C(C)C)cn1: exchange of groups with methane | 0.110
CC(C)c1cnc(Cc2ccccc2)nc1 + O[N+](=O)[O-] -> CC(C)c1cnc(Cc2ccccc2)nc1[N+](=O)[O-] + O: nitration of the aromatic ring with nitric acid | -1.148
CC(C)c1cnc(Cc2ccccc2)nc1 + ClCl -> CC(C)c1cnc(Cc2ccccc2)nc1Cl + Cl: chlorination of the aromatic ring | -1.360
CC(C)c1cnc(Cc2ccccc2)nc1 + ClCl -> CC(C)(Cl)c1cnc(Cc2ccccc2)nc1 + Cl: chlorination of a saturated carbon | -1.325
CC(C)c1cnc(N(C)C)nc1 + ClCl -> CC(C)c1cnc(N(C)C)nc1Cl + Cl: chlorination of the aromatic ring | -1.389
CC(C)c1cnc(N(C)C)nc1 + O[N+](=O)[O-] -> CC(C)c1cnc(N(C)C)nc1[N+](=O)[O-] + O: nitration of the aromatic ring with nitric acid | -1.199
CC(C)c1cnc(N(C)C)nc1 + C -> CCC + Cc1cnc(N(C)C)nc1: exchange of groups with methane | 0.165
CC(C)c1cnc(N(C)C)nc1 + ClCl -> CN(C)c1ncc(C(C)(C)Cl)cn1 + Cl: chlorination of a saturated carbon | -1.363
CC(C)c1cnc(N(C)C)nc1 + ClCl -> CC(CCl)c1cnc(N(C)C)nc1 + Cl: chlorination of a saturated carbon | -1.246